Calculated torsional energies (isolated molecules, the rest relaxed at each angle, atoms numbered as in the SMILES, hydrogens last, machine-learned potential, ±0.004 eV)

CC#CCC(=O)Br

C3-C4-C5-O6 angle (degrees): torsional energy (eV)
0: 0.000
60: 0.084
120: 0.026
180: 0.080
240: 0.026
300: 0.084

N#C[C@H]1C=C[C@@H](c2cccs2)C=C1

C5-C6-C7-C8 angle (degrees): torsional energy (eV)
0: 0.064
60: 0.010
120: 0.054
180: 0.088
240: 0.000
300: 0.075

CC(=O)Oc1cccc2ccccc12

C1-C2-O4-C5 angle (degrees): torsional energy (eV)
0: 0.122
60: 0.256
120: 0.251
180: 0.000
240: 0.251
300: 0.256